**Bonds broken and formed, calculated (isolated molecules, 298.15 K, bond dissociation enthalpies in kJ/mol, from a machine-learned potential, ±2 kJ/mol)**

C=NOC(=O)COC + hydrogen peroxide, OO → COCC(=O)OO + C=NO; broken O-N in C=NOC(=O)COC 211.4, O-O in hydrogen peroxide, OO 209.5; formed O-O in COCC(=O)OO 191.7, N-O in C=NO 256.0; ΔH 420.9 - 447.7 = -26.8 kJ/mol